(AgI)24 clusters by shape (±1.7 kJ/mol), calculated

| shape | neighbours per atom | length × width × height (Å) | energy above the lowest of the shapes tried (kJ/mol) |
| --- | --- | --- | --- |
| irregular | 3.6 | 10.9 × 10.7 × 8.7 | 0 |
| stack of 8 rings of 6 atoms | 3.8 | 20.8 × 6.3 × 5.5 | 96 |

Lowest (Å):
48
Ag24I24
Ag      0.733      2.561     -0.077
I      -0.701      0.120      2.959
Ag     -0.078      0.171      5.651
I       0.371     -1.395      7.952
I      -1.720      3.709      0.010
Ag     -0.762      2.786      2.561
I      -1.416      2.665      6.429
Ag      0.241      1.419      8.206
Ag     -0.403      6.064      0.599
I      -0.191      5.294      3.579
Ag      0.210      4.942      6.495
I       0.017      6.207      8.947
I       0.049      8.736      0.085
Ag      0.059      8.179      2.779
I      -0.586      9.285      5.133
Ag      0.896      8.025      6.997
I       2.491      0.516     -0.142
Ag      1.871      1.265      2.545
I       2.931      0.503      5.128
Ag      2.778     -0.155      8.339
Ag      3.896      2.957     -0.141
I       3.686      3.566      2.690
Ag      2.687      2.598      6.896
I       2.196      2.656      9.652
I       2.210      5.173     -0.751
Ag      2.214      5.949      2.145
I       3.151      5.244      6.092
Ag      2.786      6.363      8.981
Ag      2.687      8.036     -0.061
I       3.145      8.447      3.198
Ag      3.879      8.263      5.863
I       3.136      9.236      8.311
Ag      6.295      1.892      1.306
I       6.871      0.436      3.468
Ag      5.556      1.273      5.991
I       5.471      0.180      8.608
I       6.496      2.919     -1.170
Ag      6.317      3.168      3.929
I       7.034      3.676      6.633
Ag      5.074      3.008      8.715
Ag      5.808      5.334     -0.110
I       7.407      5.389      2.533
Ag      5.882      5.823      5.113
I       5.157      5.447     10.143
I       5.367      8.005     -0.486
Ag      5.176      6.909      2.272
I       6.780      8.306      5.963
Ag      5.529      7.125      8.060

(CdSe)20 clusters by shape (±1.7 kJ/mol)

shape	neighbours per atom	length × width × height (Å)	energy above the lowest of the shapes tried (kJ/mol)
stack of 5 rings of 8 atoms	3.6	11.2 × 6.7 × 6.7	287
hollow cage	3.0	11.2 × 11.0 × 6.9	0
stack of 4 rings of 10 atoms	3.5	8.8 × 8.5 × 8.4	451

Lowest (Å):
40
Cd20Se20
Se      3.231     -0.065      4.615
Cd      0.856     -0.632      5.515
Cd      2.663     -2.265      3.361
Se      0.832     -3.165      4.974
Cd      2.491      1.611      2.855
Se     -1.088      0.777      6.237
Cd     -0.773      2.753      4.565
Se      1.379      3.787      3.700
Se      3.508     -3.225      1.171
Se      3.225      1.138      0.452
Cd      3.130     -1.243     -0.443
Cd     -1.032     -3.314      3.246
Cd      1.493     -4.653      0.581
Se     -0.680     -5.382      1.797
Cd     -2.648      0.222      4.208
Se     -3.158     -1.900      2.940
Se     -3.225      2.699      3.715
Cd      0.526      4.758      1.517
Cd     -2.717      2.956      1.238
Se     -1.865      5.277      0.632
Cd      2.710      2.962     -1.244
Se      1.846      5.281     -0.649
Se      3.160     -1.895     -2.929
Se      3.210      2.702     -3.723
Cd      2.646      0.220     -4.206
Se      0.707     -5.389     -1.777
Cd      1.043     -3.324     -3.233
Cd     -1.470     -4.664     -0.566
Cd     -3.122     -1.260      0.451
Se     -3.490     -3.246     -1.159
Se     -3.200      1.118     -0.452
Cd     -0.543      4.750     -1.531
Se     -1.395      3.774     -3.712
Cd     -2.492      1.592     -2.862
Cd      0.759      2.740     -4.574
Se      1.087      0.760     -6.240
Se     -0.822     -3.190     -4.962
Cd     -0.848     -0.661     -5.513
Cd     -2.654     -2.285     -3.352
Se     -3.225     -0.093     -4.616